# Vibrations of C(/C=C/c1ccncc1)=N/[C@@H]1CO1, C10H10N2O, computed (isolated molecules, harmonic)

Frequencies (harmonic, cm-1): 26, 44, 66, 90, 130, 191, 245, 294, 324, 348, 383, 480, 510, 576, 608, 676, 722, 746, 792, 815, 851, 869, 874, 888, 961, 974, 980, 1004, 1007, 1008, 1078, 1091, 1108, 1117, 1148, 1156, 1175, 1227, 1245, 1265, 1286, 1302, 1334, 1366, 1402, 1438, 1449, 1527, 1530, 1599, 1642, 1669, 1694, 3098, 3115, 3141, 3154, 3172, 3176, 3192, 3202, 3214, 3239
Zero-point energy: 478.7 kJ/mol
Entropy at 298.15 K (vibrations below 60 cm^-1 counted as 60): 448.8 J/(mol K)
Rotational constants (GHz): 2.304, 0.325, 0.290